**Computed reaction thermochemistry (isolated molecules, 298.15 K, from a machine-learned potential, ±0.6 kcal/mol)**

reaction	type	heat of reaction (kcal/mol)	ΔG (kcal/mol)	log10 K
CC(F)C1CO1 + CCC (propane) ⇌ CCCC(F)C1CO1 + C (methane)	reverse of the exchange of groups with methane	-2.6	-1.2	0.9
CCCC(F)(Cl)C1CO1 + Cl (hydrogen chloride) ⇌ CCCC(F)C1CO1 + ClCl (chlorine)	reverse of the chlorination of a saturated carbon	31.3	30.1	-22.1
COC(=O)CC(F)N(C)C + O (water) ⇌ CN(C)C(F)CC(=O)O + CO (methanol)	reverse of the esterification with methanol	4.8	3.6	-2.7
CNC(=O)CC(F)N(C)C + O (water) ⇌ CN(C)C(F)CC(=O)O + CN (methylamine)	reverse of the condensation of the acid with methylamine	7.3	6.6	-4.9